Conformers (calculated, isolated molecules, atoms numbered as in the SMILES, hydrogens last, machine-learned potential, ±0.4 kJ/mol):

**Cc1ccc(/C=C/C(=O)C[N+](=O)[O-])cc1**

conformer: shape | energy above the lowest (kJ/mol)
1: C4-C5-C6-C7 -180°; C6-C7-C8-O9 2°; C7-C8-C10-N11 11°; C8-C10-N11-O12 -94° | 0.00
2: C4-C5-C6-C7 4°; C6-C7-C8-O9 3°; C7-C8-C10-N11 19°; C8-C10-N11-O12 82° | 0.20
3: C4-C5-C6-C7 -175°; C6-C7-C8-O9 7°; C7-C8-C10-N11 23°; C8-C10-N11-O12 79° | 0.46
4: C4-C5-C6-C7 -8°; C6-C7-C8-O9 -170°; C7-C8-C10-N11 59°; C8-C10-N11-O12 53° | 2.53
5: C4-C5-C6-C7 -177°; C6-C7-C8-O9 -179°; C7-C8-C10-N11 -179°; C8-C10-N11-O12 89° | 3.43

**Cc1ccc(CC(=O)/C=C\C(C)(C)C)cc1**

1: C4-C5-C6-C7 -62°; C5-C6-C7-O8 109°; C6-C7-C9-C10 -175°; C9-C10-C11-C12 -64° | 0.00
2: C4-C5-C6-C7 59°; C5-C6-C7-O8 -116°; C6-C7-C9-C10 -159°; C9-C10-C11-C12 50° | 0.06
3: C4-C5-C6-C7 -120°; C5-C6-C7-O8 -117°; C6-C7-C9-C10 -157°; C9-C10-C11-C12 168° | 0.22
4: C4-C5-C6-C7 -95°; C5-C6-C7-O8 -98°; C6-C7-C9-C10 -134°; C9-C10-C11-C12 160° | 0.23
5: C4-C5-C6-C7 -113°; C5-C6-C7-O8 -112°; C6-C7-C9-C10 167°; C9-C10-C11-C12 -174° | 0.30

**Cc1ccc(CC(=O)/C=C/CCO)cc1**

1: C4-C5-C6-C7 -109°; C5-C6-C7-O8 -120°; C6-C7-C9-C10 -153°; C9-C10-C11-C12 -94°; C10-C11-C12-O13 66° | 0.00
2: C4-C5-C6-C7 -111°; C5-C6-C7-O8 -117°; C6-C7-C9-C10 -169°; C9-C10-C11-C12 -100°; C10-C11-C12-O13 66° | 0.61
3: C4-C5-C6-C7 -50°; C5-C6-C7-O8 104°; C6-C7-C9-C10 3°; C9-C10-C11-C12 111°; C10-C11-C12-O13 -66° | 3.49
4: C4-C5-C6-C7 -118°; C5-C6-C7-O8 -125°; C6-C7-C9-C10 -176°; C9-C10-C11-C12 -14°; C10-C11-C12-O13 -66° | 4.49
5: C4-C5-C6-C7 -118°; C5-C6-C7-O8 -118°; C6-C7-C9-C10 176°; C9-C10-C11-C12 -120°; C10-C11-C12-O13 -176° | 6.95

**Cc1ccc(CC(=O)/C=C/F)cc1**

1: C4-C5-C6-C7 -64°; C5-C6-C7-O8 113°; C6-C7-C9-C10 -177° | 0.00
2: C4-C5-C6-C7 66°; C5-C6-C7-O8 -116°; C6-C7-C9-C10 179° | 0.03
3: C4-C5-C6-C7 -131°; C5-C6-C7-O8 -104°; C6-C7-C9-C10 -3° | 1.50
4: C4-C5-C6-C7 -129°; C5-C6-C7-O8 -105°; C6-C7-C9-C10 -2° | 1.57
5: C4-C5-C6-C7 86°; C5-C6-C7-O8 1°; C6-C7-C9-C10 -179° | 5.18